Computed positions (Å), displacements from the relaxed shape (Å), forces (eV/Å, ±0.009) and work on the way back, half of force times distance (eV), distorted molecules. Atoms in the order of the SMILES, hydrogens last

# COc1ccc([C@@H](CO)N=O)cc1

atom x y z dx dy dz Fx Fy Fz work
C1 2.28 -0.92 3.41 -0.01 0.00 0.00 0.42 -0.36 -0.29 0.00
O2 0.88 -0.82 3.26 -0.01 -0.02 0.01 0.23 0.19 0.09 0.00
C3 0.43 -0.55 2.02 0.00 0.01 0.03 0.42 0.49 -1.12 0.01
C4 1.26 -0.37 0.88 0.01 0.05 0.01 -1.93 -0.69 0.64 0.02
C5 0.65 -0.21 -0.36 -0.01 -0.04 0.01 1.99 0.54 -0.48 0.02
C6 -0.69 -0.08 -0.54 0.03 -0.02 -0.03 -2.07 0.25 0.55 0.04
C7 -1.32 0.25 -1.88 0.00 0.03 -0.02 -0.17 -1.84 0.75 0.04
C8 -0.95 1.56 -2.40 0.01 -0.04 -0.01 0.89 2.44 0.61 0.05
O9 -1.60 1.90 -3.59 0.02 -0.01 0.01 -0.15 -0.21 -1.36 0.01
N10 -0.89 -0.91 -2.76 0.00 0.00 0.00 -0.08 0.16 -0.05 0.00
O11 -0.17 -0.58 -3.67 0.03 -0.02 0.02 0.11 -0.06 -0.15 0.00
C12 -1.53 -0.19 0.59 -0.01 0.02 -0.03 3.64 -0.45 1.26 0.04
C13 -0.94 -0.42 1.87 0.01 0.03 0.01 -1.01 0.01 -1.28 0.01
H14 2.67 -1.77 2.82 -0.02 -0.02 0.00 -0.10 0.65 0.11 0.01
H15 2.44 -1.16 4.45 -0.01 -0.03 -0.02 0.03 0.01 0.43 0.00
H16 2.81 0.03 3.18 0.01 0.03 0.04 -0.38 -0.52 -0.09 0.01
H17 2.30 -0.50 0.97 -0.02 0.00 0.02 1.12 0.03 -0.07 0.01
H18 1.33 -0.10 -1.23 0.02 -0.02 0.00 -0.41 -0.15 0.42 0.00
H19 -2.41 0.12 -1.82 -0.01 0.01 -0.01 0.21 0.10 0.05 0.00
H20 0.16 1.66 -2.49 0.03 -0.02 0.01 -0.73 -0.11 0.08 0.01
H21 -1.29 2.37 -1.70 -0.02 0.03 -0.04 0.50 -0.96 -0.28 0.01
H22 -1.19 1.40 -4.31 0.01 0.01 -0.02 -0.19 0.21 0.37 0.00
H23 -2.55 -0.15 0.52 0.04 -0.01 -0.01 -2.29 0.21 -0.27 0.05
H24 -1.57 -0.57 2.73 0.00 0.00 -0.02 -0.05 0.06 0.09 0.00

Sum of the work: 0.36 eV. Energy above the relaxed shape: 0.35 eV

# FC(F)(F)c1cc(Cc2ccccc2)[nH]n1

atom x y z dx dy dz Fx Fy Fz work
F1 -4.25 -0.27 -2.89 -0.01 0.03 0.01 0.13 -0.21 0.04 0.00
C2 -3.95 0.65 -1.95 0.04 0.02 0.02 -2.37 -0.45 -1.51 0.07
F3 -3.85 1.80 -2.61 0.06 -0.01 -0.01 -0.14 0.35 0.49 0.01
F4 -5.06 0.70 -1.16 -0.01 0.01 0.00 0.92 0.44 -0.28 0.00
C5 -2.75 0.28 -1.26 -0.02 -0.02 -0.02 2.43 1.35 2.62 0.06
C6 -1.87 -0.79 -1.47 0.01 0.00 -0.03 -0.15 0.82 0.63 0.01
C7 -0.85 -0.61 -0.53 0.02 0.01 -0.02 -1.08 -0.05 -0.15 0.01
C8 0.34 -1.47 -0.15 0.01 -0.02 0.02 -0.73 1.64 -0.07 0.02
C9 1.38 -0.65 0.54 -0.02 -0.01 0.02 1.22 0.92 0.03 0.02
C10 1.53 -0.71 1.93 -0.03 0.01 0.03 -0.54 -0.92 -0.69 0.01
C11 2.50 0.05 2.56 -0.02 -0.01 0.01 0.82 0.54 0.38 0.01
C12 3.33 0.91 1.85 0.00 -0.01 0.04 -0.80 -0.16 -1.06 0.02
C13 3.14 1.00 0.45 -0.03 0.00 0.02 2.04 1.59 -0.48 0.04
C14 2.22 0.23 -0.21 0.01 0.00 0.00 -1.57 -1.41 1.07 0.01
N15 -1.22 0.51 0.13 -0.04 -0.01 -0.02 3.21 1.09 2.87 0.10
N16 -2.29 1.14 -0.25 0.02 0.04 0.02 -1.82 -2.03 -2.44 0.08
H17 -1.97 -1.57 -2.18 0.01 0.02 -0.02 -0.06 -0.53 -0.47 0.00
H18 0.02 -2.26 0.47 0.00 0.02 0.00 -0.37 -0.93 0.70 0.01
H19 0.69 -1.87 -1.06 -0.03 0.01 0.03 0.66 -0.62 -1.01 0.03
H20 0.95 -1.44 2.51 0.01 -0.04 0.03 0.19 0.53 -0.29 0.01
H21 2.64 -0.05 3.62 0.00 -0.03 0.00 -0.05 0.00 0.32 0.00
H22 4.08 1.53 2.31 0.01 0.01 0.00 0.05 -0.08 0.23 0.00
H23 3.81 1.69 -0.15 0.02 0.02 -0.01 -1.04 -1.03 0.99 0.03
H24 2.08 0.27 -1.28 0.00 -0.03 0.00 0.13 0.17 -0.28 0.00
H25 -0.64 0.95 0.91 0.00 0.00 0.03 -1.09 -1.03 -1.64 0.02

Sum of the work: 0.57 eV. Energy above the relaxed shape: 0.62 eV

# CS(=O)(=O)CC(=O)/C=C(/O)CF

atom x y z dx dy dz Fx Fy Fz work
C1 2.20 0.72 1.98 0.01 0.01 0.03 1.21 0.23 -1.76 0.02
S2 2.36 -0.65 0.80 0.04 -0.02 -0.02 -2.87 1.58 1.49 0.09
O3 3.26 -1.57 1.36 0.01 0.02 0.01 1.38 -1.33 0.24 0.01
O4 2.50 -0.06 -0.48 -0.01 0.04 0.02 0.49 0.07 -1.16 0.01
C5 0.68 -1.41 0.89 -0.02 -0.02 0.02 0.76 1.42 -2.65 0.05
C6 -0.39 -0.49 0.25 -0.03 -0.02 -0.04 1.15 0.82 4.96 0.12
O7 -0.85 0.37 1.06 0.01 -0.01 0.05 0.15 -0.97 -1.93 0.04
C8 -0.71 -0.68 -1.08 -0.02 -0.02 0.03 -0.63 0.06 -2.70 0.03
C9 -1.63 0.09 -1.69 0.01 -0.01 0.01 -0.41 0.22 -0.84 0.01
O10 -1.92 -0.08 -3.01 0.01 0.01 -0.02 0.88 -0.46 1.23 0.01
C11 -2.40 1.18 -1.01 0.03 0.00 0.00 -1.69 -0.20 0.65 0.03
F12 -3.38 1.68 -1.89 -0.03 -0.01 0.03 0.62 -0.02 -0.19 0.01
H13 3.18 1.24 1.90 0.03 0.01 0.00 -0.74 -0.36 0.16 0.01
H14 2.02 0.35 2.95 -0.01 0.03 0.00 -0.14 -0.49 1.14 0.01
H15 1.40 1.36 1.64 0.02 0.00 -0.01 -0.20 0.17 -0.05 0.00
H16 0.80 -2.29 0.28 -0.03 0.02 -0.02 0.09 -0.69 0.15 0.01
H17 0.50 -1.56 1.90 0.03 0.06 -0.01 -0.48 -0.52 1.57 0.03
H18 -0.17 -1.38 -1.71 0.00 0.01 -0.01 -0.03 -0.08 0.32 0.00
H19 -2.63 0.52 -3.23 0.01 0.00 0.00 -0.55 0.50 -0.18 0.00
H20 -1.80 2.00 -0.64 -0.01 0.01 0.04 0.45 0.28 -0.20 0.00
H21 -2.99 0.83 -0.15 -0.01 0.04 0.00 0.59 -0.24 -0.22 0.01

Sum of the work: 0.51 eV. Energy above the relaxed shape: 0.49 eV